Enthalpies of isomers, computed (isolated molecules, 298.15 K):

C12H11NO2 (±0.2 kcal/mol)

isomer	enthalpy above the lowest of these (kcal/mol)
N#Cc1ccc(/C=C/C(=O)CCO)cc1	0.0
N#Cc1ccc(/C=C\C(=O)CCO)cc1	4.7

C12H10N6O2 (±0.3 kcal/mol)

isomer	enthalpy above the lowest of these (kcal/mol)
O[C@@H](c1cccc2cnnnc12)[C@H]1COc2nn[nH]c21	0.0
O[C@@H](c1cccc2cnnnc12)[C@@H]1COc2nn[nH]c21	0.5

C12H18FN5O (±0.8 kcal/mol)

isomer	enthalpy above the lowest of these (kcal/mol)
C=C/C(=N/[C@@]1(F)C[C@@H](OCC)CCN1)c1nc[nH]n1	0.0
CN(C)c1cc(NC#COCNN)cc(CN)c1F	69.0

C7H16N4 (±0.2 kcal/mol)

isomer	enthalpy above the lowest of these (kcal/mol)
C[C@@H]1CN[C@]2(N)NCC[C@]12N	0.0
C[C@@H]1CN[C@@]2(N)NCC[C@@]12N	1.8
C[C@@H]1CN[C@]2(N)NCC[C@@]12N	15.9
C[C@@H]1CN[C@@]2(N)NCC[C@]12N	16.8